Bond dissociation enthalpy by substituent, computed (gas phase, 298.15 K, ±0.5 kcal/mol)

substituent     molecule                       product                                bond dissociation enthalpy (kcal/mol)
4-aminophenyl   Nc1ccc(C2C=C2c2ccc(Cl)cc2)cc1  Nc1ccc(C2[C]=C2c2ccc(Cl)cc2)cc1 + [H]  105.0
phenyl          Clc1ccc(C2=CC2c2ccccc2)cc1     Clc1ccc(C2=[C]C2c2ccccc2)cc1 + [H]     106.4
isopropenyl     C=C(C)C1C=C1c1ccc(Cl)cc1       C=C(C)C1[C]=C1c1ccc(Cl)cc1 + [H]       106.6
2-hydroxyethyl  OCCC1C=C1c1ccc(Cl)cc1          OCCC1[C]=C1c1ccc(Cl)cc1 + [H]          108.3
hydroxymethyl   OCC1C=C1c1ccc(Cl)cc1           OCC1[C]=C1c1ccc(Cl)cc1 + [H]           108.8
acetyl          CC(=O)C1C=C1c1ccc(Cl)cc1       CC(=O)C1[C]=C1c1ccc(Cl)cc1 + [H]       109.7
H               Clc1ccc(C2=CC2)cc1             Clc1ccc(C2=[C]C2)cc1 + [H]             109.7
difluoromethyl  FC(F)C1C=C1c1ccc(Cl)cc1        FC(F)C1[C]=C1c1ccc(Cl)cc1 + [H]        111.4